Electron affinities of radicals, computed (isolated molecules, 298.15 K, ±1.9 kJ/mol)

radical	anion	electron affinity (kJ/mol)
COCCNC(=O)[CH]N	COCCNC(=O)[CH-]N	97.7
C#CC(O)[CH]C(=O)O	C#CC(O)[CH-]C(=O)O	227.1
CP(C)[CH]C(=O)S	CP(C)[CH-]C(=O)S	232.1
C=Cc1ccc([S])cc1	C=Cc1ccc([S-])cc1	238.0
C#CC([O])CC(=O)O	C#CC([O-])CC(=O)O	251.0
O=C(O)[CH]C1=NCCO1	O=C(O)[CH-]C1=NCCO1	253.5
CP(C)CC(=O)[S]	CP(C)CC(=O)[S-]	271.0
COCC[N]C(=O)CN	COCC[N-]C(=O)CN	280.4
[O]C(=O)CC1=NCCO1	O=C([O-])CC1=NCCO1	352.6
[C]#CC(O)CC(=O)O	[C-]#CC(O)CC(=O)O	356.5
C#CC(O)CC([O])=O	C#CC(O)CC(=O)[O-]	394.3